Dissociation curves, calculated (gas phase, molecules kept rigid in the shapes that they have in contact, zero with the same shapes far apart, ±0.4 kJ/mol)

CSC(=O)CO and benzonitrile (N#Cc1ccccc1), S···C:

distance (Å)	energy (kJ/mol)
3.24	-13
3.44	-25
3.64	-28
3.84	-26
4.04	-23
4.34	-18
4.64	-14
5.14	-8
5.64	-5
6.64	-3
7.64	-1
9.64	-1

C=CC[C@@H](O)S and bromomethane (CBr), H···Br:

distance (Å)	energy (kJ/mol)
2.35	-11
2.55	-20
2.75	-22
2.95	-21
3.15	-19
3.45	-14
3.75	-11
4.25	-7
4.75	-4
5.75	-2
6.75	-1
8.75	0

dimethyl sulfide (CSC) and nitrogen (N#N), S···N:

distance (Å)	energy (kJ/mol)
3.22	-2
3.42	-4
3.62	-5
3.82	-5
4.02	-4
4.32	-3
4.62	-2
5.12	-1
5.62	-1
6.62	0
7.62	0
9.62	0